Molecules relaxed and distorted: calculated positions (Å); atoms in the order of the SMILES, hydrogens last

C=C[C@@H](C=O)N/C=C/c1ccc(F)cc1:

0.30 eV higher:
{"atoms": ["C", "C", "C", "C", "O", "N", "C", "C", "C", "C", "C", "C", "F", "C", "C", "H", "H", "H", "H", "H", "H", "H", "H", "H", "H", "H", "H"],
 "positions": [[0.73, 2.25, -2.27], [1.87, 1.69, -1.91], [2.28, 1.45, -0.47], [3.53, 2.26, -0.18], [3.65, 2.97, 0.79], [1.28, 1.77, 0.5], [0.29, 0.86, 0.82], [-0.04, -0.23, 0.12], [-1.12, -1.16, 0.47], [-1.15, -2.42, -0.13], [-2.14, -3.43, 0.14], [-3.11, -3.01, 1.1], [-4.07, -3.89, 1.4], [-3.13, -1.76, 1.71], [-2.14, -0.85, 1.38], [0.0, 2.55, -1.53], [0.49, 2.4, -3.32], [2.59, 1.37, -2.66], [2.59, 0.39, -0.39], [4.33, 2.16, -0.92], [1.63, 2.33, 1.25], [-0.24, 1.11, 1.73], [0.51, -0.47, -0.79], [-0.38, -2.69, -0.84], [-2.16, -4.33, -0.28], [-3.91, -1.52, 2.41], [-2.17, 0.13, 1.84]]}

Relaxed:
{"atoms": ["C", "C", "C", "C", "O", "N", "C", "C", "C", "C", "C", "C", "F", "C", "C", "H", "H", "H", "H", "H", "H", "H", "H", "H", "H", "H", "H"],
 "positions": [[0.73, 2.25, -2.27], [1.87, 1.69, -1.91], [2.28, 1.45, -0.47], [3.53, 2.26, -0.18], [3.65, 2.97, 0.79], [1.28, 1.77, 0.5], [0.29, 0.86, 0.82], [-0.04, -0.23, 0.12], [-1.12, -1.16, 0.47], [-1.15, -2.42, -0.13], [-2.14, -3.35, 0.18], [-3.11, -3.01, 1.1], [-4.07, -3.89, 1.4], [-3.13, -1.76, 1.71], [-2.14, -0.85, 1.38], [0.0, 2.55, -1.53], [0.49, 2.4, -3.32], [2.59, 1.37, -2.66], [2.59, 0.39, -0.39], [4.33, 2.16, -0.92], [1.63, 2.33, 1.25], [-0.24, 1.11, 1.73], [0.51, -0.47, -0.79], [-0.38, -2.69, -0.84], [-2.16, -4.33, -0.28], [-3.91, -1.52, 2.41], [-2.17, 0.13, 1.84]]}

CC(=O)O[C@@H](O)C(=O)CC=O:

0.26 eV higher:
{"atoms": ["C", "C", "O", "O", "C", "O", "C", "O", "C", "C", "O", "H", "H", "H", "H", "H", "H", "H", "H"],
 "positions": [[0.92, 1.76, 2.18], [0.52, 1.19, 0.88], [-0.12, 1.76, 0.06], [1.1, 0.01, 0.74], [1.03, -0.63, -0.57], [2.16, -1.34, -0.78], [-0.23, -1.55, -0.57], [-0.06, -2.74, -0.55], [-1.6, -0.88, -0.57], [-1.77, 0.03, -1.73], [-1.1, -0.08, -2.73], [0.69, 1.07, 3.03], [0.3, 2.69, 2.33], [1.98, 2.05, 2.21], [0.94, 0.18, -1.33], [1.93, -2.27, -0.55], [-1.7, -0.29, 0.33], [-2.32, -1.65, -0.57], [-2.65, 0.67, -1.74]]}

Relaxed:
{"atoms": ["C", "C", "O", "O", "C", "O", "C", "O", "C", "C", "O", "H", "H", "H", "H", "H", "H", "H", "H"],
 "positions": [[0.89, 1.8, 2.2], [0.54, 1.2, 0.87], [-0.12, 1.73, 0.02], [1.08, -0.03, 0.74], [1.02, -0.63, -0.58], [2.15, -1.36, -0.77], [-0.22, -1.53, -0.59], [-0.06, -2.73, -0.56], [-1.57, -0.88, -0.57], [-1.79, 0.01, -1.77], [-1.12, -0.05, -2.76], [0.71, 1.08, 3.0], [0.31, 2.69, 2.36], [1.95, 2.04, 2.21], [0.95, 0.17, -1.31], [1.93, -2.28, -0.57], [-1.7, -0.29, 0.34], [-2.34, -1.66, -0.57], [-2.63, 0.72, -1.69]]}